## Calculated geometry (gas phase, Å, at the energy minimum)

32
C9H13F3N2O4S
F -2.485 2.841 1.017
C -1.190 -1.137 0.697
C -1.889 2.352 -0.067
O 2.404 -2.386 -0.298
F -1.391 3.377 -0.758
N 1.051 -2.681 -0.640
H 1.681 -0.980 -2.800
H 2.442 -1.422 -0.412
H 1.199 0.615 -3.396
H -0.578 -3.507 0.311
C 0.915 -0.214 -2.749
C 0.322 2.075 1.060
O -0.060 -1.685 1.150
H -0.032 -0.623 -3.094
H 1.267 1.777 2.998
H 1.108 -3.539 -1.176
F -2.842 1.787 -0.826
H -1.140 0.551 -1.612
C 0.763 1.203 2.224
C -0.798 1.338 0.293
C -1.434 0.257 1.252
H 1.398 0.386 1.892
H 1.145 2.320 0.396
O 1.808 0.310 -0.591
C 0.314 -2.936 0.563
H -2.515 0.370 1.279
H 0.915 -3.426 1.327
O -1.946 -1.656 -0.085
S -0.783 0.560 2.906
H -0.097 2.997 1.459
N -0.386 0.782 -0.986
C 0.836 0.293 -1.334
SMILES: CC(=O)N[C@]1(C(F)(F)F)CCS[C@@H]1C(=O)OCNO

45
C15H24F2N2O2
F 1.878 2.360 3.247
H 2.025 2.407 0.873
C -1.976 -2.125 -1.347
C -1.214 -1.006 -2.048
H -1.491 -2.489 0.763
O 0.658 -0.817 3.886
C 1.177 1.821 0.524
C 0.132 1.497 -2.434
C -1.920 0.042 -2.884
H -2.929 -1.777 -0.950
H -1.289 1.775 -4.032
H 3.239 -1.906 3.605
H -0.273 0.359 -4.213
F -0.087 3.079 2.627
C -0.812 0.508 1.509
H 0.182 1.494 3.822
H 1.911 -3.002 3.240
H -0.558 -3.493 -0.356
H 2.437 1.379 -1.006
H -0.465 -1.485 -2.688
H -1.452 1.422 -0.336
H 2.837 -2.256 1.916
O 0.076 -1.559 -0.234
H 0.963 1.997 -2.937
C -1.302 0.421 0.065
H -2.180 -2.960 -2.014
H 2.068 -0.324 1.118
H -2.616 0.619 -2.271
H -0.890 -0.464 1.991
C 2.424 -2.104 2.911
C -1.001 -2.510 -0.213
H -2.297 -0.028 0.095
H 1.290 -0.286 -2.118
C 0.621 1.951 2.942
H -0.369 2.263 -1.840
H -2.504 -0.421 -3.681
C 0.630 1.023 1.725
C 1.456 -0.948 2.966
C 0.722 0.419 -1.504
H 0.412 2.524 0.187
N 1.572 -0.056 1.956
H -1.502 1.169 2.038
C -0.839 0.947 -3.485
C -0.415 -0.394 -0.893
N 1.672 0.933 -0.521
SMILES: CC(=O)N[C@]1(C(F)F)CC[C@@]23OCC[C@H]2CCC[C@H]3NC1

35
C11H18F2N2O2
C -3.105 -0.581 -0.057
F 2.434 -1.840 -0.114
O 0.523 -0.161 0.783
H -1.290 0.030 2.625
H 0.157 1.875 -1.077
C 3.151 1.551 -0.865
H 2.462 -0.884 -1.865
H 0.702 0.875 -2.410
H -3.054 -1.624 3.121
C -1.180 0.248 -1.501
N 2.252 0.970 -0.031
H -3.044 -1.563 -0.554
C -1.732 0.072 -0.097
N -3.545 -0.687 1.329
H 4.337 2.153 0.856
H -0.579 -1.590 2.690
C 1.772 -1.142 -1.065
H -1.818 0.914 -2.083
F 0.815 -1.971 -1.569
C 4.182 2.419 -0.187
C -2.660 -1.546 2.109
C 0.224 0.846 -1.433
H -1.165 -0.715 -2.013
H -3.822 0.026 -0.610
H -4.490 -1.044 1.365
C -1.261 -0.945 2.136
O 3.113 1.411 -2.078
C 1.147 0.121 -0.448
H -0.677 -1.758 0.247
H -2.602 -2.564 1.693
H 3.846 3.454 -0.237
H -1.807 1.049 0.392
H 2.369 1.033 0.965
C -0.769 -0.772 0.717
H 5.116 2.338 -0.733
SMILES: CC(=O)N[C@]1(C(F)F)CC[C@H]2CNCC[C@@H]2O1

35
C11H18F2N2O2
H -2.643 -0.589 1.689
N -0.847 -2.347 2.673
H -0.662 -3.225 3.136
C 1.551 0.200 -3.743
C 1.564 0.690 -2.313
O -1.227 0.756 -0.043
F 0.218 3.667 -1.363
C -1.777 -2.554 1.569
C -0.873 -0.519 0.498
H 0.526 2.323 1.251
N 0.306 0.833 -1.786
H -1.353 -3.205 0.788
C 0.402 -1.749 2.218
H -0.364 0.229 2.418
H -2.810 -1.350 0.100
C -0.128 1.477 -0.560
H -2.672 -3.041 1.955
H 1.815 2.169 0.048
H 0.905 -2.359 1.449
F -1.648 2.687 -1.916
H 1.083 -1.662 3.066
H 2.567 -0.041 -4.035
C 0.117 -0.372 1.639
H -0.399 -1.112 -0.296
H 1.166 0.982 -4.397
C -0.745 2.831 -0.913
C 0.960 1.670 0.489
H 0.918 -0.679 -3.854
O 2.597 0.910 -1.712
H 1.882 -0.269 0.401
H 2.054 0.537 1.952
C -2.139 -1.211 0.948
C 1.358 0.347 1.133
H -0.454 0.692 -2.431
H -1.247 3.283 -0.059
SMILES: CC(=O)N[C@]1(C(F)F)CC[C@@H]2CNCC[C@H]2O1

37
C10H17F2N5O2S
H 2.790 -0.753 -1.535
H 3.305 0.665 -3.259
H 0.252 -1.467 2.609
S 0.839 2.178 1.993
H -1.744 -0.553 -0.629
H 1.221 0.505 3.613
C -0.646 2.117 -1.641
H -1.166 1.597 0.815
C -0.127 1.774 0.529
C 0.076 -0.512 2.118
H -3.676 -2.960 -0.369
N 2.386 0.168 -1.504
C 1.175 0.462 2.526
N -0.112 2.816 -0.480
H -1.730 2.231 -1.659
H -0.222 2.520 -2.556
C 2.737 1.096 -2.425
N -1.481 -0.971 0.254
H 0.154 -2.907 0.588
C 0.363 0.509 -0.209
F 0.719 -2.136 -1.166
H 0.240 0.310 -2.234
N 1.841 0.550 -0.283
H -0.881 -0.150 2.494
O -1.908 -2.608 1.766
H -4.373 -2.144 1.025
N -0.327 0.667 -1.477
C -3.648 -2.046 0.223
H -3.911 -1.204 -0.413
C -2.274 -1.912 0.831
O 2.455 2.277 -2.344
C 0.662 -2.029 0.197
F 1.946 -2.052 0.639
C -0.083 -0.753 0.593
H 0.851 3.070 -0.680
H 2.158 1.495 -0.091
H 2.141 0.150 2.142
SMILES: CC(=O)N[C@]1(C(F)F)CCS[C@H]2NCN[C@@]21NNC=O

37
C10H17F2N5O2S
H 2.200 -3.119 -0.811
H -3.507 0.180 -0.458
H 1.623 3.349 0.254
H 0.301 3.314 -0.940
C -2.799 0.665 -1.123
H 3.187 -1.438 1.847
H 2.320 0.577 1.397
C -1.559 -1.353 0.837
H 0.282 1.079 2.509
H -0.930 -1.810 1.596
O 1.379 -2.336 2.086
C 1.194 -1.348 -1.586
F -2.233 -2.331 0.175
H -3.312 0.889 -2.058
H -0.709 3.840 1.157
C -1.182 1.847 0.887
O 1.192 -0.431 -2.397
H 3.155 -2.089 -1.907
N 0.867 1.416 -0.193
C 2.168 -2.494 -1.701
N 0.343 -1.441 -0.533
H 0.556 -2.153 0.150
H 0.906 1.123 -1.162
C -0.172 0.728 0.558
S -2.326 2.280 -0.470
C 0.690 2.860 -0.023
N -0.251 2.940 1.096
C -0.738 -0.520 -0.172
C 2.094 -1.361 1.937
N 0.347 0.282 1.887
H -0.949 0.314 -2.138
H -1.745 1.638 1.792
F -2.495 -0.590 1.459
N 1.698 -0.073 1.861
H 1.875 -3.107 -2.551
C -1.579 -0.190 -1.411
H -1.889 -1.138 -1.849
SMILES: CC(=O)N[C@]1(C(F)F)CCS[C@@H]2NCN[C@@]21NNC=O